# Isomers (calculated, gas phase, 298.15 K, machine-learned potential, ±1.1 kJ/mol)

## C5H8F3N

isomer,relative enthalpy (kJ/mol)
NCC/C=C/C(F)(F)F,0
NCC/C=C\C(F)(F)F,9

## C13H24N2O

isomer,relative enthalpy (kJ/mol)
CC(C)(C)[C@H]1CNC[C@]2(/C=N/O)CCC[C@H]12,0
CC(C)(C)[C@H]1CNC[C@]2(/C=N\O)CCC[C@H]12,4
CC(C)(C)[C@H]1CNC[C@]2(/C=N/O)CCC[C@@H]12,27
CC(C)(C)[C@H]1CNC[C@]2(/C=N\O)CCC[C@@H]12,41

## C12H18N4O5S

isomer,relative enthalpy (kJ/mol)
COC(=O)[C@H]1CCN[C@@H]1C(=O)Oc1nnsc1CCOCN,0
COC(=O)[C@H]1CCN[C@H]1C(=O)Oc1nnsc1CCOCN,0